Enthalpies of homolysis of COc1ccc(C2C(=O)NC(=O)C2CN)cc1, computed (gas phase, 298.15 K, some bonds left out, machine-learned potential, ±0.6 kcal/mol)

bond: radicals formed, enthalpy of homolysis (kcal/mol)
C-O: methyl radical ([CH3]) + NCC1C(=O)NC(=O)C1c1ccc([O])cc1, 64.9
C-C: COc1ccc(C2[CH]C(=O)NC2=O)cc1 + [CH2]N, 79.7
C-H: COc1ccc([C]2C(=O)NC(=O)C2CN)cc1 + hydrogen atom ([H]), 81.6
C-N: [CH2]C1C(=O)NC(=O)C1c1ccc(OC)cc1 + amino radical ([NH2]), 88.4
C-H: COc1ccc(C2C(=O)NC(=O)C2[CH]N)cc1 + hydrogen atom ([H]), 92.1
C-H: COc1ccc(C2[C](CN)C(=O)NC2=O)cc1 + hydrogen atom ([H]), 93.1
C-H: [CH2]Oc1ccc(C2C(=O)NC(=O)C2CN)cc1 + hydrogen atom ([H]), 97.7
C-C: COc1cc[c]cc1 + NCC1[CH]C(=O)NC1=O, 99.4
N-H: COc1ccc(C2C(=O)NC(=O)C2C[NH])cc1 + hydrogen atom ([H]), 100.9
C-O: methoxy radical (C[O]) + NCC1C(=O)NC(=O)C1c1cc[c]cc1, 102.1
C-H: COc1c[c]c(C2C(=O)NC(=O)C2CN)cc1 + hydrogen atom ([H]), 112.1
C-H: COc1[c]cc(C2C(=O)NC(=O)C2CN)cc1 + hydrogen atom ([H]), 112.7